## Computed vibrations of NCc1noc(Oc2sc(F)nc2Br)c1SC[N+](=O)[O-], C8H6BrFN4O4S2 (gas phase, harmonic)

Vibrational wavenumbers, cm⁻¹: 21, 30, 44, 56, 65, 76, 79, 110, 141, 153, 172, 187, 195, 205, 230, 266, 276, 317, 355, 376, 383, 429, 449, 470, 484, 500, 554, 599, 609, 618, 640, 693, 716, 730, 745, 780, 806, 820, 877, 884, 925, 936, 964, 1004, 1034, 1077, 1161, 1182, 1209, 1233, 1263, 1284, 1291, 1313, 1343, 1398, 1405, 1460, 1478, 1505, 1554, 1580, 1591, 1603, 1629, 1659, 3039, 3090, 3099, 3184, 3497, 3584
Zero-point energy: 417.0 kJ/mol
Entropy at 298.15 K (vibrations below 60 cm^-1 counted as 60): 605.4 J/(mol K)
Rotational constants (GHz): 0.305, 0.229, 0.159